# Computed dissociation curves (isolated molecules, molecules kept rigid in the shapes that they have in contact, zero with the same shapes far apart, ±0.1 kcal/mol)

## C#C[C@@H]1CCN1 and CN(C)C, H···N

distance (Å): energy (kcal/mol)
1.74: -2.4
1.94: -5.5
2.14: -6.2
2.34: -5.8
2.54: -5.0
2.84: -3.8
3.14: -2.8
3.64: -1.7
4.14: -1.0
5.14: -0.4
6.14: -0.2
8.14: -0.1

## O=CB(O)O and Cc1ccccc1, H···C

2.06: -3.0
2.26: -4.7
2.46: -5.1
2.66: -4.8
2.86: -4.3
3.16: -3.5
3.46: -2.7
3.96: -1.8
4.46: -1.1
5.46: -0.5
6.46: -0.3
8.46: -0.1